Conformers (calculated, isolated molecules, atoms numbered as in the SMILES, hydrogens last, from a machine-learned potential, ±0.4 kJ/mol)

**O=C(O)C[P@H]CF**

{"conformer": "1", "shape": "O1-C2-O3-H8 1°; O1-C2-C4-P5 24°; C2-C4-P5-C6 -79°; C4-P5-C6-F7 -47°", "energy_above_the_lowest_kj_per_mol": 0.0}
{"conformer": "2", "shape": "O1-C2-O3-H8 0°; O1-C2-C4-P5 -114°; C2-C4-P5-C6 -90°; C4-P5-C6-F7 -49°", "energy_above_the_lowest_kj_per_mol": 2.0}
{"conformer": "3", "shape": "O1-C2-O3-H8 -4°; O1-C2-C4-P5 73°; C2-C4-P5-C6 53°; C4-P5-C6-F7 -59°", "energy_above_the_lowest_kj_per_mol": 3.5}
{"conformer": "4", "shape": "O1-C2-O3-H8 0°; O1-C2-C4-P5 -14°; C2-C4-P5-C6 167°; C4-P5-C6-F7 -49°", "energy_above_the_lowest_kj_per_mol": 4.6}
{"conformer": "5", "shape": "O1-C2-O3-H8 0°; O1-C2-C4-P5 112°; C2-C4-P5-C6 178°; C4-P5-C6-F7 -49°", "energy_above_the_lowest_kj_per_mol": 4.7}

**O=C(O)C[P@H]COc1ccccc1**

{"conformer": "1", "shape": "O1-C2-O3-H14 1°; O1-C2-C4-P5 26°; C2-C4-P5-C6 -77°; C4-P5-C6-O7 -47°; P5-C6-O7-C8 176°", "energy_above_the_lowest_kj_per_mol": 0.0}
{"conformer": "2", "shape": "O1-C2-O3-H14 5°; O1-C2-C4-P5 -125°; C2-C4-P5-C6 57°; C4-P5-C6-O7 -45°; P5-C6-O7-C8 -78°", "energy_above_the_lowest_kj_per_mol": 1.5}
{"conformer": "3", "shape": "O1-C2-O3-H14 1°; O1-C2-C4-P5 15°; C2-C4-P5-C6 -75°; C4-P5-C6-O7 -39°; P5-C6-O7-C8 -75°", "energy_above_the_lowest_kj_per_mol": 2.0}
{"conformer": "4", "shape": "O1-C2-O3-H14 2°; O1-C2-C4-P5 -122°; C2-C4-P5-C6 57°; C4-P5-C6-O7 -48°; P5-C6-O7-C8 168°", "energy_above_the_lowest_kj_per_mol": 2.5}
{"conformer": "5", "shape": "O1-C2-O3-H14 0°; O1-C2-C4-P5 107°; C2-C4-P5-C6 175°; C4-P5-C6-O7 -50°; P5-C6-O7-C8 179°", "energy_above_the_lowest_kj_per_mol": 4.5}